# Bond strengths, computed (gas phase, 298.15 K, ±0.5 kcal/mol)

## CC(C)(CC#N)[N+](=O)[O-]

bond: radicals formed | bond dissociation enthalpy (kcal/mol)
- C-C: methyl radical, [CH3] + C[C](CC#N)[N+](=O)[O-] | 86.9
- C-C: C[C](C)[N+](=O)[O-] + [CH2]C#N | 75.6
- C-C: [CH2]C(C)(C)[N+](=O)[O-] + [C]#N | 120.4
- C-H: [CH2]C(C)(CC#N)[N+](=O)[O-] + hydrogen atom, [H] | 104.2
- C-H: CC(C)([CH]C#N)[N+](=O)[O-] + hydrogen atom, [H] | 95.1
- C-N: C[C](C)CC#N + O=[N+][O-] | 60.4

## CC(C)(CC=O)C(=O)O

- C-C: methyl radical, [CH3] + C[C](CC=O)C(=O)O | 80.9
- C-C: C[C](C)C(=O)O + [CH2]C=O | 72.5
- C-C: [CH2]C(C)(C)C(=O)O + formyl radical, [CH]=O | 84.2
- C-C: C[C](C)CC=O + O=[C]O | 89.1
- C-O: CC(C)([C]=O)CC=O + hydroxyl radical, [OH] | 109.1
- C-H: [CH2]C(C)(CC=O)C(=O)O + hydrogen atom, [H] | 102.4
- C-H: CC(C)([CH]C=O)C(=O)O + hydrogen atom, [H] | 92.7
- C-H: CC(C)(C[C]=O)C(=O)O + hydrogen atom, [H] | 89.7
- O-H: CC(C)(CC=O)C([O])=O + hydrogen atom, [H] | 109.4

## CC(C)(CC=O)C1CC1

- C-C: methyl radical, [CH3] + C[C](CC=O)C1CC1 | 84.0
- C-C: C[C](C)C1CC1 + [CH2]C=O | 77.2
- C-C: [CH2]C(C)(C)C1CC1 + formyl radical, [CH]=O | 83.7
- C-C: C[C](C)CC=O + [CH]1CC1 | 93.9
- C-H: [CH2]C(C)(CC=O)C1CC1 + hydrogen atom, [H] | 101.6
- C-H: CC(C)([CH]C=O)C1CC1 + hydrogen atom, [H] | 91.4
- C-H: CC(C)(C[C]=O)C1CC1 + hydrogen atom, [H] | 88.3
- C-H: CC(C)(CC=O)[C]1CC1 + hydrogen atom, [H] | 105.5
- C-H: CC(C)(CC=O)C1[CH]C1 + hydrogen atom, [H] | 108.3

## CC(C)(CCN)C(N)=O

- C-C: methyl radical, [CH3] + C[C](CCN)C(N)=O | 79.4
- C-C: C[C](C)C(N)=O + [CH2]CN | 80.7
- C-C: [CH2]C(C)(C)C(N)=O + [CH2]N | 81.7
- C-N: [CH2]CC(C)(C)C(N)=O + amino radical, [NH2] | 85.5
- C-C: C[C](C)CCN + N[C]=O | 84.1
- C-N: CC(C)([C]=O)CCN + amino radical, [NH2] | 97.1
- C-H: [CH2]C(C)(CCN)C(N)=O + hydrogen atom, [H] | 101.1
- C-H: CC(C)([CH]CN)C(N)=O + hydrogen atom, [H] | 97.0
- C-H: CC(C)(C[CH]N)C(N)=O + hydrogen atom, [H] | 91.3
- N-H: CC(C)(CC[NH])C(N)=O + hydrogen atom, [H] | 99.9
- N-H: CC(C)(CCN)C([NH])=O + hydrogen atom, [H] | 110.4

## CC(C)(CCO)C(=O)O

- C-C: methyl radical, [CH3] + C[C](CCO)C(=O)O | 79.5
- C-C: C[C](C)C(=O)O + [CH2]CO | 80.2
- C-C: [CH2]C(C)(C)C(=O)O + [CH2]O | 87.9
- C-O: [CH2]CC(C)(C)C(=O)O + hydroxyl radical, [OH] | 94.9
- C-C: C[C](C)CCO + O=[C]O | 90.7
- C-O: CC(C)([C]=O)CCO + hydroxyl radical, [OH] | 109.1
- C-H: [CH2]C(C)(CCO)C(=O)O + hydrogen atom, [H] | 102.3
- C-H: CC(C)([CH]CO)C(=O)O + hydrogen atom, [H] | 100.0
- C-H: CC(C)(C[CH]O)C(=O)O + hydrogen atom, [H] | 92.7
- O-H: CC(C)(CC[O])C(=O)O + hydrogen atom, [H] | 106.2
- O-H: CC(C)(CCO)C([O])=O + hydrogen atom, [H] | 108.9

## CC(C)(CCO)C(N)=O

- C-C: methyl radical, [CH3] + C[C](CCO)C(N)=O | 80.3
- C-C: C[C](C)C(N)=O + [CH2]CO | 82.2
- C-C: [CH2]C(C)(C)C(N)=O + [CH2]O | 87.6
- C-O: [CH2]CC(C)(C)C(N)=O + hydroxyl radical, [OH] | 95.7
- C-C: C[C](C)CCO + N[C]=O | 85.7
- C-N: CC(C)([C]=O)CCO + amino radical, [NH2] | 98.9
- C-H: [CH2]C(C)(CCO)C(N)=O + hydrogen atom, [H] | 101.1
- C-H: CC(C)([CH]CO)C(N)=O + hydrogen atom, [H] | 100.9
- C-H: CC(C)(C[CH]O)C(N)=O + hydrogen atom, [H] | 92.5
- O-H: CC(C)(CC[O])C(N)=O + hydrogen atom, [H] | 106.5
- N-H: CC(C)(CCO)C([NH])=O + hydrogen atom, [H] | 111.8

## CC(C)(CCO)C1CC1

- C-C: methyl radical, [CH3] + C[C](CCO)C1CC1 | 84.0
- C-C: C[C](C)C1CC1 + [CH2]CO | 84.2
- C-C: [CH2]C(C)(C)C1CC1 + [CH2]O | 86.6
- C-O: [CH2]CC(C)(C)C1CC1 + hydroxyl radical, [OH] | 93.8
- C-C: C[C](C)CCO + [CH]1CC1 | 94.8
- C-H: [CH2]C(C)(CCO)C1CC1 + hydrogen atom, [H] | 101.8
- C-H: CC(C)([CH]CO)C1CC1 + hydrogen atom, [H] | 99.8
- C-H: CC(C)(C[CH]O)C1CC1 + hydrogen atom, [H] | 95.0
- O-H: CC(C)(CC[O])C1CC1 + hydrogen atom, [H] | 104.9
- C-H: CC(C)(CCO)[C]1CC1 + hydrogen atom, [H] | 105.4
- C-H: CC(C)(CCO)C1[CH]C1 + hydrogen atom, [H] | 107.9

## CC(C)(CCO)[N+](=O)[O-]

- C-C: methyl radical, [CH3] + C[C](CCO)[N+](=O)[O-] | 83.5
- C-C: C[C](C)[N+](=O)[O-] + [CH2]CO | 83.8
- C-C: [CH2]C(C)(C)[N+](=O)[O-] + [CH2]O | 87.7
- C-O: [CH2]CC(C)(C)[N+](=O)[O-] + hydroxyl radical, [OH] | 94.2
- C-H: [CH2]C(C)(CCO)[N+](=O)[O-] + hydrogen atom, [H] | 103.0
- C-H: CC(C)([CH]CO)[N+](=O)[O-] + hydrogen atom, [H] | 99.2
- C-H: CC(C)(C[CH]O)[N+](=O)[O-] + hydrogen atom, [H] | 94.8
- O-H: CC(C)(CC[O])[N+](=O)[O-] + hydrogen atom, [H] | 105.9
- C-N: C[C](C)CCO + O=[N+][O-] | 62.6